# Conformers, calculated (isolated molecules, atoms numbered as in the SMILES, hydrogens last, ±0.004 eV)

## CC#CC[C@@H](CN)c1ccc([N+](=O)[O-])cc1

conformer: shape | relative energy (eV)
1: C3-C4-C5-C6 62°; C4-C5-C6-N7 -175°; C5-C6-N7-H25 173°; C4-C5-C8-C9 122°; C10-C11-N12-O13 180° | 0.000
2: C3-C4-C5-C6 177°; C4-C5-C6-N7 -175°; C5-C6-N7-H25 175°; C4-C5-C8-C9 120°; C10-C11-N12-O13 180° | 0.001
3: C3-C4-C5-C6 -52°; C4-C5-C6-N7 -55°; C5-C6-N7-H25 81°; C4-C5-C8-C9 111°; C10-C11-N12-O13 180° | 0.005
4: C3-C4-C5-C6 175°; C4-C5-C6-N7 -178°; C5-C6-N7-H25 -59°; C4-C5-C8-C9 113°; C10-C11-N12-O13 179° | 0.009
5: C3-C4-C5-C6 -60°; C4-C5-C6-N7 -172°; C5-C6-N7-H25 -67°; C4-C5-C8-C9 103°; C10-C11-N12-O13 -1° | 0.013

## CC#CC[C@@H](N)CN

1: C3-C4-C5-N6 63°; C4-C5-N6-H15 -66°; C4-C5-C7-N8 177°; C5-C7-N8-H19 166° | 0.000
2: C3-C4-C5-N6 175°; C4-C5-N6-H15 -73°; C4-C5-C7-N8 178°; C5-C7-N8-H19 166° | 0.008
3: C3-C4-C5-N6 58°; C4-C5-N6-H15 -60°; C4-C5-C7-N8 175°; C5-C7-N8-H19 -70° | 0.011
4: C3-C4-C5-N6 -63°; C4-C5-N6-H15 169°; C4-C5-C7-N8 177°; C5-C7-N8-H19 167° | 0.013
5: C3-C4-C5-N6 -67°; C4-C5-N6-H15 62°; C4-C5-C7-N8 56°; C5-C7-N8-H19 164° | 0.041

## CC(=O)[C@@H](C)CN

1: C1-C2-C4-C5 83°; C2-C4-C6-N7 58°; C4-C6-N7-H17 166° | 0.000
2: C1-C2-C4-C5 51°; C2-C4-C6-N7 -66°; C4-C6-N7-H17 76° | 0.025
3: C1-C2-C4-C5 68°; C2-C4-C6-N7 62°; C4-C6-N7-H17 -62° | 0.045
4: C1-C2-C4-C5 -37°; C2-C4-C6-N7 62°; C4-C6-N7-H17 -53° | 0.076
5: C1-C2-C4-C5 69°; C2-C4-C6-N7 173°; C4-C6-N7-H17 169° | 0.083

## CC(=O)[C@@H](CN)CC1CCC1

1: C1-C2-C4-C5 176°; C2-C4-C5-N6 71°; C4-C5-N6-H18 170°; C2-C4-C7-C8 179°; C4-C7-C8-C9 -167° | 0.000
2: C1-C2-C4-C5 113°; C2-C4-C5-N6 -63°; C4-C5-N6-H18 -77°; C2-C4-C7-C8 63°; C4-C7-C8-C9 171° | 0.004
3: C1-C2-C4-C5 111°; C2-C4-C5-N6 -62°; C4-C5-N6-H18 -76°; C2-C4-C7-C8 68°; C4-C7-C8-C9 -73° | 0.011
4: C1-C2-C4-C5 93°; C2-C4-C5-N6 67°; C4-C5-N6-H18 -51°; C2-C4-C7-C8 68°; C4-C7-C8-C9 172° | 0.016
5: C1-C2-C4-C5 175°; C2-C4-C5-N6 -65°; C4-C5-N6-H18 62°; C2-C4-C7-C8 -58°; C4-C7-C8-C9 177° | 0.049

## CC(=O)[C@@H](CN)CCC#N

1: C1-C2-C4-C5 155°; C2-C4-C5-N6 76°; C4-C5-N6-H17 174°; C2-C4-C7-C8 -177°; C4-C7-C8-C9 -55° | 0.000
2: C1-C2-C4-C5 103°; C2-C4-C5-N6 -64°; C4-C5-N6-H17 -76°; C2-C4-C7-C8 57°; C4-C7-C8-C9 54° | 0.007
3: C1-C2-C4-C5 44°; C2-C4-C5-N6 59°; C4-C5-N6-H17 -168°; C2-C4-C7-C8 176°; C4-C7-C8-C9 80° | 0.078
4: C1-C2-C4-C5 48°; C2-C4-C5-N6 48°; C4-C5-N6-H17 96°; C2-C4-C7-C8 -68°; C4-C7-C8-C9 -81° | 0.082
5: C1-C2-C4-C5 85°; C2-C4-C5-N6 65°; C4-C5-N6-H17 -52°; C2-C4-C7-C8 64°; C4-C7-C8-C9 175° | 0.084

## CC(=O)[C@@H](CN)CCCl

1: C1-C2-C4-C5 160°; C2-C4-C5-N6 74°; C4-C5-N6-H16 -70°; C2-C4-C7-C8 -177°; C4-C7-C8-Cl9 -60° | 0.000
2: C1-C2-C4-C5 88°; C2-C4-C5-N6 65°; C4-C5-N6-H16 -51°; C2-C4-C7-C8 60°; C4-C7-C8-Cl9 60° | 0.019
3: C1-C2-C4-C5 118°; C2-C4-C5-N6 -55°; C4-C5-N6-H16 -162°; C2-C4-C7-C8 59°; C4-C7-C8-Cl9 62° | 0.023
4: C1-C2-C4-C5 92°; C2-C4-C5-N6 -172°; C4-C5-N6-H16 168°; C2-C4-C7-C8 55°; C4-C7-C8-Cl9 58° | 0.063
5: C1-C2-C4-C5 157°; C2-C4-C5-N6 76°; C4-C5-N6-H16 -69°; C2-C4-C7-C8 -179°; C4-C7-C8-Cl9 -174° | 0.063